**Calculated isomers (gas phase, 298.15 K)**

C11H16O3 (±0.2 kcal/mol)

| isomer | relative enthalpy (kcal/mol) |
| --- | --- |
| C=CO[C@H](/C=C/C1CCC1)CC(=O)O | 0.0 |
| C=CO[C@H](/C=C\C1CCC1)CC(=O)O | 1.0 |

C13H15NO (±0.2 kcal/mol)

| isomer | relative enthalpy (kcal/mol) |
| --- | --- |
| COC[C@@H]1C=C[C@@H](c2ccncc2)C=C1 | 0.4 |
| COC[C@@H]1C=C[C@H](c2ccncc2)C=C1 | 0.0 |

C7H8N2OS (±0.5 kcal/mol)

| isomer | relative enthalpy (kcal/mol) |
| --- | --- |
| CC(=O)Nc1ccc(S)nc1 | 7.6 |
| CSc1ccc(C(N)=O)nc1 | 3.0 |
| CSc1ccc(C(N)=O)cn1 | 4.3 |
| CSc1ccnc(C(N)=O)c1 | 1.1 |
| CC(=O)Nc1cccc(S)n1 | 0.5 |
| CSc1cccc(C(N)=O)n1 | 0.0 |

C7H10O5S (±0.2 kcal/mol)

| isomer | relative enthalpy (kcal/mol) |
| --- | --- |
| C[S@](=O)[C@H]1C(=O)OC[C@@H]1CC(=O)O | 1.3 |
| C[S@](=O)[C@@H]1C(=O)OC[C@H]1CC(=O)O | 0.0 |
| C[S@](=O)[C@H]1C(=O)OC[C@H]1CC(=O)O | 1.0 |
| C[S@](=O)[C@@H]1C(=O)OC[C@@H]1CC(=O)O | 2.1 |

C8H14O2S (±0.2 kcal/mol)

| isomer | relative enthalpy (kcal/mol) |
| --- | --- |
| CC(=O)[C@H]1CC[C@H]([S@@](C)=O)C1 | 0.0 |
| CC(=O)[C@H]1CC[C@@H]([S@@](C)=O)C1 | 1.8 |
| CC(=O)[C@H]1CC[C@@H]([S@](C)=O)C1 | 1.1 |
| CC(=O)[C@H]1CC[C@H]([S@](C)=O)C1 | 1.0 |

C4H7NSi (±0.16 kcal/mol)

| isomer | relative enthalpy (kcal/mol) |
| --- | --- |
| N#C[C@H]1C[C@H]1[SiH3] | 0.4 |
| N#C[C@H]1C[C@@H]1[SiH3] | 0.0 |

C9H18O2S (±0.2 kcal/mol)

| isomer | relative enthalpy (kcal/mol) |
| --- | --- |
| CC(C)[C@H]1CCC[C@@H]1S(C)(=O)=O | 0.0 |
| CC(C)[C@H]1CCC[C@H]1S(C)(=O)=O | 3.0 |

C3H5F2NO (±0.17 kcal/mol)

| isomer | relative enthalpy (kcal/mol) |
| --- | --- |
| O/N=C(/F)CCF | 1.2 |
| O/N=C(\F)CCF | 0.0 |